Deprotonation enthalpies, computed (isolated molecules, 298.15 K, from a machine-learned potential, ±2 kJ/mol)

CC(C)(C)N1CCC(C(N)=O)CC1=O:

ion formed: atom; deprotonation enthalpy (kJ/mol)
- CC(C)(C)N1CCC(C([NH-])=O)CC1=O: N; 1479
- CC(C)(C)N1CCC(C(N)=O)[CH-]C1=O: C; 1517
- CC(C)(C)N1CC[C-](C(N)=O)CC1=O: C; 1539

C[Si](C)(C)CC(=O)C(=O)CC(N)=O:

- C[Si](C)(C)CC(=O)C(=O)[CH-]C(N)=O: C; 1383
- C[Si](C)(C)[CH-]C(=O)C(=O)CC(N)=O: C; 1403
- C[Si](C)(C)CC(=O)C(=O)CC([NH-])=O: N; 1445

CC1(NO)CNCC1F:

- CC1(N[O-])CNCC1F: O; 1525
- CC1([N-]O)CNCC1F: N; 1578
- CC1(NO)C[N-]CC1F: N; 1587

C#Cc1nc(N)cc(C(N)=O)n1:

- C#Cc1nc([NH-])cc(C(N)=O)n1: N; 1435
- C#Cc1nc(N)cc(C([NH-])=O)n1: N; 1494
- [C-]#Cc1nc(N)cc(C(N)=O)n1: C; 1521